**Reaction enthalpies from bond strengths (calculated, gas phase, 298.15 K, bond dissociation enthalpies in kJ/mol, ±2 kJ/mol)**

C=Cc1ccc(CC)cc1 + OO → O + C=Cc1ccc(CCO)cc1
Broken: H-C in C=Cc1ccc(CC)cc1 425.5, O-O in OO 209.5
Formed: H-O in O 496.4, C-O in C=Cc1ccc(CCO)cc1 400.2
ΔH = 635.0 - 896.6 = -261.6 kJ/mol